Calculated electron affinities of radicals (isolated molecules, 298.15 K, machine-learned potential, ±2 kJ/mol):

radical	anion	electron affinity (kJ/mol)
CN(C)C=C=CC[O]	CN(C)C=C=CC[O-]	195.7
CN(C)C=C=CB([O])O	CN(C)C=C=CB([O-])O	278.9
COC(=O)C=C=CB([O])O	COC(=O)C=C=CB([O-])O	344.3